Computed bond lengths and angles (gas phase, atoms numbered as in the SMILES, hydrogens last)

N#CCOC(=O)c1sc(Cl)nc1OC(=O)c1cccc2csnc12

bond,length (Å)
N1#C2,1.155
C2-C3,1.463
C3-O4,1.429
O4-C5,1.349
C5=O6,1.204
C5-C7,1.463
C7:S8,1.720
S8:C9,1.714
C9-Cl10,1.702
C9:N11,1.299
N11:C12,1.358
C12-O13,1.356
O13-C14,1.388
C14=O15,1.193
C14-C16,1.476
C16:C17,1.371
C17:C18,1.422
C18:C19,1.365
C19:C20,1.421
C20:C21,1.389
C21:S22,1.678
S22:N23,1.625
N23:C24,1.340
C12:C7,1.372
C24:C16,1.431
C24:C20,1.433

angle,value (degrees)
N1-C2-C3,178.4
C2-C3-O4,107.2
C3-O4-C5,113.9
O4-C5-O6,123.9
O4-C5-C7,111.8
O6-C5-C7,124.3
C5-C7-S8,119.7
C5-C7-C12,131.2
S8-C7-C12,109.0
C7-S8-C9,88.3
S8-C9-Cl10,120.0
S8-C9-N11,117.1
Cl10-C9-N11,122.9
C9-N11-C12,108.7

N#CCO[C@H](O)c1cn[nH]c1

bond,length (Å)
N1#C2,1.156
C2-C3,1.475
C3-O4,1.408
O4-C5,1.417
C5-O6,1.400
C5-C7,1.488
C7:C8,1.411
C8:N9,1.328
N9:N10,1.343
N10:C11,1.349
C11:C7,1.377

angle,value (degrees)
N1-C2-C3,179.2
C2-C3-O4,111.8
C3-O4-C5,112.7
O4-C5-O6,111.7
O4-C5-C7,106.6
O6-C5-C7,112.5
C5-C7-C8,127.5
C5-C7-C11,127.8
C8-C7-C11,104.6
C7-C8-N9,111.6
C8-N9-N10,104.2
N9-N10-C11,113.5
N10-C11-C7,106.0

N#CCO[C@]12CCC[C@]1(Oc1cc[nH]c1)CNCS[C@H](CN)C2

bond,length (Å)
N1#C2,1.156
C2-C3,1.477
C3-O4,1.398
O4-C5,1.438
C5-C6,1.536
C6-C7,1.534
C7-C8,1.537
C8-C9,1.531
C9-O10,1.445
O10-C11,1.371
C11:C12,1.423
C12:C13,1.374
C13:N14,1.366
N14:C15,1.371
C9-C16,1.537
C16-N17,1.453
N17-C18,1.429
C18-S19,1.849
S19-C20,1.814
C20-C21,1.535
C21-N22,1.451
C20-C23,1.527
C9-C5,1.552
C15:C11,1.374
C23-C5,1.532

angle,value (degrees)
N1-C2-C3,179.2
C2-C3-O4,111.7
C3-O4-C5,118.1
O4-C5-C6,110.5
O4-C5-C9,102.1
O4-C5-C23,113.1
C6-C5-C9,102.0
C6-C5-C23,109.6
C9-C5-C23,118.7
C5-C6-C7,106.0
C6-C7-C8,105.2
C7-C8-C9,107.3
C8-C9-O10,112.3
C8-C9-C16,109.0